**Bond lengths and angles of CC(=O)N[C@@H](C)c1cnc(OC(=O)[C@]23CC[C@H]2CCNC3)o1, computed (gas phase, atoms numbered as in the SMILES, hydrogens last)**

| bond | length (Å) |
| --- | --- |
| C1-C2 | 1.508 |
| C2=O3 | 1.219 |
| C2-N4 | 1.360 |
| N4-C5 | 1.455 |
| C5-C6 | 1.526 |
| C5-C7 | 1.484 |
| C7:C8 | 1.349 |
| C8:N9 | 1.396 |
| N9:C10 | 1.280 |
| C10-O11 | 1.347 |
| O11-C12 | 1.390 |
| C12=O13 | 1.195 |
| C12-C14 | 1.488 |
| C14-C15 | 1.547 |
| C15-C16 | 1.548 |
| C16-C17 | 1.547 |
| C17-C18 | 1.517 |
| C18-C19 | 1.526 |
| C19-N20 | 1.459 |
| N20-C21 | 1.449 |
| C10:O22 | 1.344 |
| O22:C7 | 1.381 |
| C17-C14 | 1.548 |
| C21-C14 | 1.547 |

| angle | value (degrees) |
| --- | --- |
| C1-C2-O3 | 122.3 |
| C1-C2-N4 | 115.7 |
| O3-C2-N4 | 122.0 |
| C2-N4-C5 | 120.9 |
| N4-C5-C6 | 111.5 |
| N4-C5-C7 | 109.5 |
| C6-C5-C7 | 112.2 |
| C5-C7-C8 | 135.7 |
| C5-C7-O22 | 117.0 |
| C8-C7-O22 | 107.2 |
| C7-C8-N9 | 109.8 |
| C8-N9-C10 | 103.0 |
| N9-C10-O11 | 127.3 |
| N9-C10-O22 | 116.4 |